Calculated isomers of C6H10ClN3O4 (gas phase, 298.15 K, ±0.2 kcal/mol):

isomer: ΔH relative to the lowest isomer listed (kcal/mol)
- NC(=O)[C@H]1C[C@H](O)N[C@H](Cl)N1C(=O)O: 5.7
- NC(=O)[C@H]1C[C@H](O)N[C@@H](Cl)N1C(=O)O: 3.0
- NC(=O)[C@H]1C[C@@H](O)N[C@@H](Cl)N1C(=O)O: 0.7
- NC(=O)[C@H]1C[C@@H](O)N[C@H](Cl)N1C(=O)O: 0.0